## Heats of reaction, computed (isolated molecules, 298.15 K, from a machine-learned potential, ±0.8 kcal/mol)

reaction: ΔH (kcal/mol); ΔG (kcal/mol)
- COCc1cccc(P(C)(C)=O)c1 + chlorine (ClCl) = CP(C)(=O)c1cccc(COCCl)c1 + hydrogen chloride (Cl): -33.0; -31.7
- CCC#CCC + methane (C) = ethane (CC) + CC#CCC: 2.2; 0.7
- C#Cc1ccc2c(Br)c[nH]c2c1 + nitric acid (O[N+](=O)[O-]) = C#Cc1cc([N+](=O)[O-])c2c(Br)c[nH]c2c1 + water (O): -22.9; -21.7
- OCc1c[nH]c2cc(C(F)(F)F)ccc12 + nitric acid (O[N+](=O)[O-]) = O=[N+]([O-])c1c(C(F)(F)F)ccc2c(CO)c[nH]c12 + water (O): -24.0; -21.8
- C1CC2COCC2CN1 + chlorine (ClCl) = ClC1NCCC2COCC21 + hydrogen chloride (Cl): -36.5; -36.1
- CC#CCC(=O)SCC(F)F + methane (C) = CC#CCC(=O)SC + CC(F)F: 0.9; -2.0
- CC(=O)Nc1cc(N(C)C)on1 + nitric acid (O[N+](=O)[O-]) = CC(=O)Nc1noc(N(C)C)c1[N+](=O)[O-] + water (O): -24.7; -22.2